Calculated bond lengths and angles (isolated molecules, atoms numbered as in the SMILES, hydrogens last)

CC(C)(C)c1cnc(C#Cc2nnn[nH]2)cn1:

{"bond": "C1-C2", "length_angstrom": 1.526}
{"bond": "C2-C3", "length_angstrom": 1.532}
{"bond": "C2-C4", "length_angstrom": 1.532}
{"bond": "C2-C5", "length_angstrom": 1.517}
{"bond": "C5:C6", "length_angstrom": 1.399}
{"bond": "C6:N7", "length_angstrom": 1.331}
{"bond": "N7:C8", "length_angstrom": 1.337}
{"bond": "C8-C9", "length_angstrom": 1.429}
{"bond": "C9#C10", "length_angstrom": 1.208}
{"bond": "C10-C11", "length_angstrom": 1.412}
{"bond": "C11:N12", "length_angstrom": 1.320}
{"bond": "N12:N13", "length_angstrom": 1.356}
{"bond": "N13:N14", "length_angstrom": 1.291}
{"bond": "N14:N15", "length_angstrom": 1.339}
{"bond": "C8:C16", "length_angstrom": 1.398}
{"bond": "C16:N17", "length_angstrom": 1.326}
{"bond": "N17:C5", "length_angstrom": 1.340}
{"bond": "N15:C11", "length_angstrom": 1.346}

{"angle": "C1-C2-C3", "value_degrees": 109.3}
{"angle": "C1-C2-C4", "value_degrees": 109.3}
{"angle": "C1-C2-C5", "value_degrees": 112.1}
{"angle": "C3-C2-C4", "value_degrees": 109.3}
{"angle": "C3-C2-C5", "value_degrees": 108.3}
{"angle": "C4-C2-C5", "value_degrees": 108.4}
{"angle": "C2-C5-C6", "value_degrees": 123.8}
{"angle": "C2-C5-N17", "value_degrees": 116.3}
{"angle": "C6-C5-N17", "value_degrees": 119.9}
{"angle": "C5-C6-N7", "value_degrees": 123.1}
{"angle": "C6-N7-C8", "value_degrees": 116.1}
{"angle": "N7-C8-C9", "value_degrees": 118.2}
{"angle": "N7-C8-C16", "value_degrees": 121.4}
{"angle": "C9-C8-C16", "value_degrees": 120.4}

CC(C)(C)c1cnc(C(F)F)nc1:

{"bond": "C1-C2", "length_angstrom": 1.527}
{"bond": "C2-C3", "length_angstrom": 1.533}
{"bond": "C2-C4", "length_angstrom": 1.533}
{"bond": "C2-C5", "length_angstrom": 1.519}
{"bond": "C5:C6", "length_angstrom": 1.394}
{"bond": "C6:N7", "length_angstrom": 1.334}
{"bond": "N7:C8", "length_angstrom": 1.326}
{"bond": "C8-C9", "length_angstrom": 1.508}
{"bond": "C9-F10", "length_angstrom": 1.354}
{"bond": "C9-F11", "length_angstrom": 1.354}
{"bond": "C8:N12", "length_angstrom": 1.331}
{"bond": "N12:C13", "length_angstrom": 1.334}
{"bond": "C13:C5", "length_angstrom": 1.394}

{"angle": "C1-C2-C3", "value_degrees": 108.6}
{"angle": "C1-C2-C4", "value_degrees": 108.6}
{"angle": "C1-C2-C5", "value_degrees": 111.7}
{"angle": "C3-C2-C4", "value_degrees": 109.4}
{"angle": "C3-C2-C5", "value_degrees": 109.2}
{"angle": "C4-C2-C5", "value_degrees": 109.2}
{"angle": "C2-C5-C6", "value_degrees": 124.1}
{"angle": "C2-C5-C13", "value_degrees": 121.2}
{"angle": "C6-C5-C13", "value_degrees": 114.7}
{"angle": "C5-C6-N7", "value_degrees": 123.2}
{"angle": "C6-N7-C8", "value_degrees": 115.8}
{"angle": "N7-C8-C9", "value_degrees": 117.1}
{"angle": "N7-C8-N12", "value_degrees": 127.2}
{"angle": "C9-C8-N12", "value_degrees": 115.7}